Computed positions (bohr), relaxed positions (bohr), forces (hartree/bohr, ±0.00018) and work on the way back, half of force times distance (hartree), distorted molecules. Atoms in the order of the SMILES, hydrogens last

## C=CC/C=C\[C@H](Br)C=O

C1: at (-4.339, 0.939, -0.960); relaxed (-4.339, 0.939, -0.960); force (0.0005, 0.0001, -0.0004); work (0.0000)
C2: at (-2.687, 1.788, -2.659); relaxed (-2.687, 1.788, -2.659); force (-0.0006, 0.0000, 0.0002); work (0.0000)
C3: at (-0.080, 0.734, -3.098); relaxed (-0.080, 0.734, -3.098); force (0.0004, 0.0000, 0.0003); work (0.0000)
C4: at (0.395, -1.741, -1.815); relaxed (0.395, -1.741, -1.815); force (0.0003, 0.0034, 0.0003); work (0.0000)
C5: at (1.565, -2.079, 0.396); relaxed (1.565, -2.079, 0.396); force (-0.0018, -0.0285, -0.0019); work (0.0000)
C6: at (2.570, -0.187, 2.084); relaxed (2.517, -0.001, 2.022); force (-0.0163, 0.0967, -0.0293); work (0.0103)
Br7: at (6.237, -0.057, 2.089); relaxed (6.237, -0.057, 2.089); force (0.0062, -0.0048, 0.0020); work (0.0000)
C8: at (1.745, -0.341, 4.751); relaxed (1.745, -0.341, 4.751); force (0.0009, -0.0200, 0.0175); work (0.0000)
O9: at (0.569, 1.222, 5.910); relaxed (0.569, 1.222, 5.910); force (0.0018, 0.0021, -0.0066); work (0.0000)
H10: at (-6.166, 1.825, -0.748); relaxed (-6.166, 1.825, -0.748); force (0.0000, 0.0000, 0.0000); work (0.0000)
H11: at (-3.908, -0.641, 0.261); relaxed (-3.908, -0.641, 0.261); force (0.0000, 0.0000, 0.0000); work (0.0000)
H12: at (-3.194, 3.386, -3.834); relaxed (-3.194, 3.386, -3.834); force (0.0000, 0.0000, 0.0001); work (0.0000)
H13: at (0.192, 0.486, -5.129); relaxed (0.192, 0.486, -5.129); force (0.0000, -0.0002, 0.0000); work (0.0000)
H14: at (1.317, 2.140, -2.522); relaxed (1.317, 2.140, -2.522); force (0.0001, 0.0002, 0.0002); work (0.0000)
H15: at (-0.308, -3.407, -2.776); relaxed (-0.308, -3.407, -2.776); force (0.0002, 0.0001, 0.0008); work (0.0000)
H16: at (1.841, -3.976, 1.116); relaxed (1.841, -3.976, 1.116); force (-0.0027, -0.0051, -0.0042); work (0.0000)
H17: at (1.979, 1.871, 1.390); relaxed (1.979, 1.871, 1.390); force (0.0127, -0.0436, 0.0145); work (0.0000)
H18: at (2.329, -2.150, 5.611); relaxed (2.329, -2.150, 5.611); force (-0.0015, -0.0004, 0.0064); work (0.0000)

Sum of the work: 0.0103 hartree. Energy above the relaxed shape: 0.0110 hartree

## ClCc1cccc(C2CC2)c1

Cl1: at (-1.544, -6.897, 2.591); relaxed (-1.485, -6.935, 2.349); force (0.0187, 0.0044, -0.0361); work (0.0048)
C2: at (0.457, -5.758, -0.348); relaxed (0.286, -5.677, -0.268); force (-0.0466, 0.0347, 0.0117); work (0.0059)
C3: at (-0.726, -2.903, -0.967); relaxed (-0.605, -3.091, -0.959); force (0.1739, -0.1291, 0.1340); work (0.0232)
C4: at (-2.213, -2.847, -2.768); relaxed (-2.505, -2.778, -2.753); force (-0.1868, 0.0563, -0.1527); work (0.0281)
C5: at (-3.218, -0.395, -3.370); relaxed (-3.338, -0.366, -3.361); force (0.0228, 0.0354, 0.0221); work (-0.0008)
C6: at (-2.204, 1.943, -2.090); relaxed (-2.282, 1.731, -2.179); force (0.0009, -0.1183, -0.0002); work (0.0125)
C7: at (-0.435, 1.645, -0.191); relaxed (-0.380, 1.455, -0.374); force (0.0487, -0.0547, -0.0121); work (0.0076)
C8: at (0.941, 3.958, 0.834); relaxed (0.699, 3.723, 0.865); force (-0.0993, -0.1122, 0.0175); work (0.0255)
C9: at (1.349, 3.781, 3.749); relaxed (1.443, 3.644, 3.617); force (0.0407, -0.1422, -0.1036); work (0.0185)
C10: at (3.424, 3.561, 1.438); relaxed (3.445, 3.798, 1.625); force (-0.0096, 0.1719, 0.0678); work (0.0266)
C11: at (0.645, -1.139, 0.202); relaxed (0.441, -0.982, 0.213); force (-0.0666, 0.1382, -0.0123); work (0.0176)
H12: at (0.083, -6.966, -2.140); relaxed (0.034, -7.007, -1.810); force (0.0154, 0.0112, 0.0428); work (0.0065)
H13: at (2.295, -5.509, 0.646); relaxed (2.248, -5.678, 0.327); force (-0.0111, -0.0136, -0.0228); work (0.0050)
H14: at (-3.345, -4.458, -3.580); relaxed (-3.326, -4.417, -3.661); force (0.0246, 0.0142, 0.0097); work (0.0001)
H15: at (-4.758, -0.081, -4.700); relaxed (-4.808, -0.114, -4.757); force (0.0063, -0.0062, -0.0003); work (0.0000)
H16: at (-2.794, 3.694, -2.581); relaxed (-2.938, 3.607, -2.660); force (-0.0225, 0.0507, -0.0169); work (0.0001)
H17: at (-0.094, 5.485, 0.296); relaxed (-0.091, 5.488, 0.209); force (-0.0052, 0.0543, -0.0205); work (0.0010)
H18: at (1.188, 1.878, 4.636); relaxed (1.187, 1.865, 4.584); force (-0.0094, 0.0259, -0.0061); work (0.0000)
H19: at (1.153, 5.355, 4.582); relaxed (1.074, 5.304, 4.745); force (-0.0062, 0.1099, 0.0688); work (0.0030)
H20: at (4.488, 2.104, 1.423); relaxed (4.552, 2.128, 1.244); force (0.0639, -0.0996, -0.0125); work (0.0020)
H21: at (4.240, 5.480, 1.454); relaxed (4.439, 5.564, 1.392); force (0.0214, -0.0195, -0.0030); work (0.0014)
H22: at (1.994, -1.388, 1.584); relaxed (1.910, -1.263, 1.611); force (0.0261, -0.0119, 0.0246); work (-0.0015)

Sum of the work: 0.1870 hartree. Energy above the relaxed shape: 0.1928 hartree

## COC[C@H]1COC(=O)[C@@H]1C(F)F

C1: at (4.808, 2.978, -0.566); relaxed (5.013, 2.908, -0.693); force (0.0982, -0.0687, -0.0646); work (0.0166)
O2: at (3.230, 1.051, 0.072); relaxed (3.176, 1.065, -0.112); force (-0.0402, -0.0027, -0.0427); work (0.0050)
C3: at (1.330, 1.115, -1.933); relaxed (1.231, 1.016, -1.931); force (-0.0669, -0.0199, 0.0487); work (0.0043)
C4: at (-0.945, -0.773, -1.264); relaxed (-0.753, -0.873, -1.108); force (0.0476, -0.0088, 0.0614); work (0.0098)
C5: at (0.184, -3.550, -0.919); relaxed (0.250, -3.577, -0.913); force (0.0230, 0.0011, -0.0044); work (0.0007)
O6: at (-1.304, -4.826, 0.930); relaxed (-1.292, -4.823, 0.948); force (-0.0084, -0.0043, 0.0085); work (0.0000)
C7: at (-2.431, -3.232, 2.481); relaxed (-2.462, -3.111, 2.429); force (0.0035, 0.0780, -0.0346); work (0.0056)
O8: at (-3.657, -3.628, 4.252); relaxed (-3.801, -3.676, 4.160); force (-0.0356, -0.0429, 0.0577); work (0.0009)
C9: at (-2.103, -0.322, 1.769); relaxed (-1.795, -0.462, 1.543); force (0.2264, -0.1682, -0.1015); work (0.0581)
C10: at (-3.915, 1.276, 1.865); relaxed (-4.043, 1.269, 1.759); force (-0.1839, 0.1184, 0.0271); work (0.0099)
F11: at (-5.787, 0.814, 0.195); relaxed (-5.833, 0.631, 0.034); force (-0.0280, -0.0325, -0.0200); work (0.0052)
F12: at (-3.466, 3.697, 1.163); relaxed (-3.327, 3.685, 1.230); force (0.0332, 0.0172, 0.0190); work (0.0028)
H13: at (6.284, 3.059, 0.739); relaxed (6.443, 2.831, 0.776); force (0.0270, -0.0052, 0.0223); work (0.0032)
H14: at (4.204, 4.722, -0.702); relaxed (4.174, 4.795, -0.734); force (-0.0540, 0.0862, -0.0070); work (0.0041)
H15: at (6.023, 2.721, -2.799); relaxed (5.892, 2.528, -2.522); force (-0.0370, -0.0003, 0.0620); work (0.0110)
H16: at (0.341, 2.959, -1.922); relaxed (0.378, 2.893, -2.121); force (0.0166, -0.0032, -0.0068); work (0.0011)
H17: at (1.945, 0.520, -3.750); relaxed (1.998, 0.477, -3.781); force (0.0204, 0.0026, -0.0143); work (0.0007)
H18: at (-2.483, -0.699, -2.573); relaxed (-2.311, -0.822, -2.457); force (-0.0052, 0.0010, -0.0095); work (-0.0011)
H19: at (2.252, -3.619, -0.037); relaxed (2.202, -3.599, -0.265); force (-0.0416, 0.0097, -0.0294); work (0.0045)
H20: at (0.001, -4.810, -2.637); relaxed (0.078, -4.636, -2.661); force (0.0088, 0.0205, 0.0170); work (0.0019)
H21: at (-0.347, 0.223, 2.706); relaxed (-0.314, 0.254, 2.792); force (-0.0061, 0.0062, 0.0071); work (0.0003)
H22: at (-4.868, 1.129, 3.705); relaxed (-4.909, 1.226, 3.623); force (0.0023, 0.0157, 0.0041); work (0.0005)

Sum of the work: 0.1453 hartree. Energy above the relaxed shape: 0.1453 hartree

## C[Si](C)(C)C(=O)CC(N)=O

C1: at (5.080, 0.285, 0.911); relaxed (5.080, 0.285, 0.911); force (-0.0001, 0.0001, 0.0005); work (0.0000)
Si2: at (1.630, 0.621, 1.442); relaxed (1.630, 0.621, 1.442); force (0.0031, -0.0028, -0.0034); work (0.0000)
C3: at (0.434, 3.826, 0.600); relaxed (0.434, 3.826, 0.600); force (-0.0005, -0.0007, -0.0009); work (0.0000)
C4: at (0.715, -0.228, 4.741); relaxed (0.715, -0.228, 4.741); force (-0.0006, -0.0007, -0.0005); work (0.0000)
C5: at (-0.042, -1.693, -0.802); relaxed (-0.042, -1.693, -0.802); force (0.0488, -0.0566, -0.0663); work (0.0000)
O6: at (1.263, -3.101, -2.470); relaxed (1.146, -2.974, -2.318); force (-0.0605, 0.0635, 0.0747); work (0.0132)
C7: at (-2.922, -1.862, -0.777); relaxed (-2.922, -1.862, -0.777); force (0.0094, -0.0033, -0.0026); work (0.0000)
C8: at (-4.062, -0.813, -3.204); relaxed (-4.062, -0.813, -3.204); force (0.0004, -0.0001, -0.0044); work (0.0000)
N9: at (-3.305, -2.028, -5.332); relaxed (-3.305, -2.028, -5.332); force (-0.0013, 0.0010, 0.0011); work (0.0000)
O10: at (-5.551, 0.933, -3.188); relaxed (-5.551, 0.933, -3.188); force (-0.0002, -0.0001, 0.0011); work (0.0000)
H11: at (5.696, -1.643, 1.298); relaxed (5.696, -1.643, 1.298); force (-0.0002, 0.0001, -0.0001); work (0.0000)
H12: at (5.561, 0.713, -1.044); relaxed (5.561, 0.713, -1.044); force (-0.0002, -0.0001, -0.0003); work (0.0000)
H13: at (6.145, 1.559, 2.131); relaxed (6.145, 1.559, 2.131); force (0.0001, 0.0002, 0.0003); work (0.0000)
H14: at (0.999, 4.347, -1.313); relaxed (0.999, 4.347, -1.313); force (-0.0001, -0.0002, 0.0001); work (0.0000)
H15: at (-1.622, 3.917, 0.694); relaxed (-1.622, 3.917, 0.694); force (-0.0002, 0.0001, 0.0000); work (0.0000)
H16: at (1.194, 5.243, 1.890); relaxed (1.194, 5.243, 1.890); force (0.0001, -0.0002, 0.0003); work (0.0000)
H17: at (1.314, -2.139, 5.223); relaxed (1.314, -2.139, 5.223); force (0.0001, -0.0001, -0.0002); work (0.0000)
H18: at (1.604, 1.065, 6.079); relaxed (1.604, 1.065, 6.079); force (0.0000, 0.0002, -0.0005); work (0.0000)
H19: at (-1.322, -0.106, 5.019); relaxed (-1.322, -0.106, 5.019); force (-0.0002, 0.0000, 0.0002); work (0.0000)
H20: at (-3.743, -0.816, 0.788); relaxed (-3.743, -0.816, 0.788); force (0.0013, 0.0002, 0.0001); work (0.0000)
H21: at (-3.424, -3.856, -0.611); relaxed (-3.424, -3.856, -0.611); force (-0.0005, 0.0000, -0.0003); work (0.0000)
H22: at (-1.745, -3.114, -5.246); relaxed (-1.745, -3.114, -5.246); force (0.0014, -0.0004, 0.0006); work (0.0000)
H23: at (-3.781, -1.232, -6.988); relaxed (-3.781, -1.232, -6.988); force (-0.0002, -0.0001, 0.0003); work (0.0000)

Sum of the work: 0.0132 hartree. Energy above the relaxed shape: 0.0152 hartree

## CC(=O)CCC(Br)Br

C1: at (-3.340, -2.861, -1.296); relaxed (-3.226, -3.241, -1.292); force (-0.0095, -0.1764, -0.0017); work (0.0330)
C2: at (-1.957, -1.213, 0.113); relaxed (-1.994, -1.033, 0.009); force (-0.0110, 0.1272, 0.0200); work (0.0106)
O3: at (-3.165, 0.696, 0.734); relaxed (-3.199, 0.772, 0.743); force (0.0056, 0.0012, 0.0241); work (0.0001)
C4: at (0.794, -1.042, 0.163); relaxed (0.840, -1.192, 0.362); force (0.0439, -0.0432, 0.0832); work (0.0125)
C5: at (2.044, 1.322, 1.608); relaxed (2.002, 1.143, 1.568); force (0.0530, -0.1002, -0.0135); work (0.0081)
C6: at (1.861, 3.493, 0.086); relaxed (1.747, 3.515, -0.012); force (-0.0460, 0.0585, -0.0605); work (0.0062)
Br7: at (3.375, 6.216, 1.791); relaxed (3.197, 6.358, 1.771); force (0.0077, 0.0196, 0.0034); work (0.0007)
Br8: at (3.331, 3.012, -3.395); relaxed (3.357, 3.144, -3.292); force (0.0016, 0.0032, 0.0127); work (0.0009)
H9: at (-2.410, -3.159, -3.031); relaxed (-2.493, -3.407, -3.210); force (0.0012, 0.0007, -0.0309); work (0.0026)
H10: at (-5.378, -2.939, -1.297); relaxed (-5.259, -2.974, -1.346); force (0.0017, 0.0157, -0.0003); work (-0.0002)
H11: at (-2.778, -5.232, -0.437); relaxed (-2.767, -4.993, -0.310); force (-0.0153, 0.0633, -0.0203); work (0.0062)
H12: at (1.321, -2.703, 1.572); relaxed (1.222, -2.840, 1.546); force (-0.0029, 0.0229, -0.0318); work (-0.0010)
H13: at (1.606, -1.494, -1.629); relaxed (1.709, -1.601, -1.465); force (0.0080, -0.0006, -0.0096); work (-0.0003)
H14: at (1.210, 1.497, 3.395); relaxed (1.065, 1.529, 3.362); force (-0.0176, 0.0081, 0.0231); work (0.0010)
H15: at (4.294, 0.821, 2.100); relaxed (3.997, 0.813, 1.954); force (-0.0598, 0.0118, -0.0187); work (0.0102)
H16: at (-0.183, 4.060, -0.531); relaxed (-0.199, 4.007, -0.392); force (0.0395, -0.0119, 0.0208); work (0.0014)

Sum of the work: 0.0920 hartree. Energy above the relaxed shape: 0.1010 hartree